Bonds broken and formed (calculated, gas phase, 298.15 K, bond dissociation enthalpies in kJ/mol, from a machine-learned potential, ±2 kJ/mol):

CC(N=O)C(=O)O + chloromethane (CCl) → CC(C)N=O + O=C(O)Cl
Broken: C-C in CC(N=O)C(=O)O 241.8, C-Cl in chloromethane (CCl) 349.7
Formed: C-C in CC(C)N=O 250.4, C-Cl in O=C(O)Cl 352.0
ΔH = 591.5 - 602.4 = -10.9 kJ/mol

CC=COC(C)=O + hydrogen chloride (Cl) → chloromethane (CCl) + CC=COC=O
Broken: C-C in CC=COC(C)=O 394.5, Cl-H in hydrogen chloride (Cl) 431.1
Formed: C-Cl in chloromethane (CCl) 349.7, C-H in CC=COC=O 413.3
ΔH = 825.6 - 763.0 = 62.6 kJ/mol